Enthalpies of isomers of C10H15NO2, computed (isolated molecules, 298.15 K, ±1 kJ/mol):

isomer,relative enthalpy (kJ/mol)
C=C[C@H](COC)OC/C=C\CC#N,1.5
C=C[C@H](COC)OC/C=C/CC#N,0.0